# Conformers, computed (isolated molecules, atoms numbered as in the SMILES, hydrogens last, ±0.1 kcal/mol)

## CC(=O)N/C=C\C=N\Br

| conformer | shape | ΔE (kcal/mol) |
| --- | --- | --- |
| 1 | C1-C2-N4-C5 -179°; C2-N4-C5-C6 -180°; C5-C6-C7-N8 0°; hydrogen bond N4-H···N8 1.98 Å | 0.00 |
| 2 | C1-C2-N4-C5 0°; C2-N4-C5-C6 180°; C5-C6-C7-N8 0°; hydrogen bond N4-H···N8 2.00 Å | 3.02 |
| 3 | C1-C2-N4-C5 -178°; C2-N4-C5-C6 180°; C5-C6-C7-N8 180° | 5.72 |
| 4 | C1-C2-N4-C5 0°; C2-N4-C5-C6 -180°; C5-C6-C7-N8 180° | 7.16 |

## CC(=O)N/C=C/C=N/C(=O)O

| conformer | shape | ΔE (kcal/mol) |
| --- | --- | --- |
| 1 | C1-C2-N4-C5 178°; C2-N4-C5-C6 180°; C5-C6-C7-N8 180°; C7-N8-C9-O10 0°; N8-C9-O11-H19 0° | 0.00 |
| 2 | C1-C2-N4-C5 -178°; C2-N4-C5-C6 -179°; C5-C6-C7-N8 180°; C7-N8-C9-O10 0°; N8-C9-O11-H19 180° | 0.06 |
| 3 | C1-C2-N4-C5 0°; C2-N4-C5-C6 -180°; C5-C6-C7-N8 -180°; C7-N8-C9-O10 0°; N8-C9-O11-H19 0° | 1.12 |
| 4 | C1-C2-N4-C5 0°; C2-N4-C5-C6 180°; C5-C6-C7-N8 -180°; C7-N8-C9-O10 0°; N8-C9-O11-H19 -180° | 1.29 |
| 5 | C1-C2-N4-C5 178°; C2-N4-C5-C6 0°; C5-C6-C7-N8 -179°; C7-N8-C9-O10 0°; N8-C9-O11-H19 0° | 1.88 |

## CC(=O)N/C=C/C=N\C(=O)O

| conformer | shape | ΔE (kcal/mol) |
| --- | --- | --- |
| 1 | C1-C2-N4-C5 -178°; C2-N4-C5-C6 -180°; C5-C6-C7-N8 178°; C7-N8-C9-O10 38°; N8-C9-O11-H19 -2° | 0.00 |
| 2 | C1-C2-N4-C5 -179°; C2-N4-C5-C6 -180°; C5-C6-C7-N8 -178°; C7-N8-C9-O10 -39°; N8-C9-O11-H19 2° | 0.08 |
| 3 | C1-C2-N4-C5 0°; C2-N4-C5-C6 -179°; C5-C6-C7-N8 178°; C7-N8-C9-O10 63°; N8-C9-O11-H19 -176° | 1.16 |
| 4 | C1-C2-N4-C5 178°; C2-N4-C5-C6 -4°; C5-C6-C7-N8 180°; C7-N8-C9-O10 -47°; N8-C9-O11-H19 2° | 3.68 |

## CC(=O)N/C=C\C=N/C(=O)O

| conformer | shape | ΔE (kcal/mol) |
| --- | --- | --- |
| 1 | C1-C2-N4-C5 179°; C2-N4-C5-C6 177°; C5-C6-C7-N8 45°; C7-N8-C9-O10 -95°; N8-C9-O11-H19 174°; hydrogen bond N4-H···O10 1.90 Å | 0.00 |
| 2 | C1-C2-N4-C5 -178°; C2-N4-C5-C6 -179°; C5-C6-C7-N8 -178°; C7-N8-C9-O10 -77°; N8-C9-O11-H19 175° | 1.64 |